Isomers (calculated, gas phase, 298.15 K, machine-learned potential, ±0.017 eV)

C6H11NO4:

isomer	relative enthalpy (eV)
CC(=O)OC[C@@H](N)CC(=O)O	0.000
CO/C=N/OC(=O)CCCO	2.887
CC(=O)OC[C@@H](C)C[N+](=O)[O-]	3.105
COC(=O)C[C@@H](C)C[N+](=O)[O-]	3.216
CC(=O)OOC(=O)CN(C)C	3.414

C13H18F2N2S:

isomer	relative enthalpy (eV)
CC(C)(C)C(F)(F)[C@@H]1CN[C@@H](S)C[C@@H]1C#CC#N	0.000
CC(C)(C)C(F)(F)[C@@H]1CN[C@H](S)C[C@H]1C#CC#N	0.021
CC(C)(C)C(F)(F)[C@@H]1CN[C@@H](S)C[C@H]1C#CC#N	0.066
CC(C)(C)C(F)(F)[C@@H]1CN[C@H](S)C[C@@H]1C#CC#N	0.078